**Tautomers, calculated (isolated molecules, 298.15 K, ±0.3 kcal/mol)**

tautomer A: tautomer B; ΔH (A to B) (kcal/mol); ΔG (A to B) (kcal/mol)
NC(=O)C(O)CO: NC(O)C(O)C=O; 16.4; 16.5
NC(O)C(=O)CO: NC(O)C(O)C=O; 1.1; 1.1
N=C(O)C(O)CO: NC(O)C(O)C=O; 3.8; 3.4
NC(O)C(O)=CO: NC(O)C(O)C=O; -7.7; -7.5
OCc1nc(=S)cc[nH]1: OCc1nccc(S)n1; -9.7; -9.3
OCc1nccc(=S)[nH]1: OCc1nccc(S)n1; -0.9; -0.7